Ladder of single atoms of H and Li, H8Li8, computed

Start (Å):
Li (0.03, 1.55, 0.06); H (-0.05, 2.99, -0.02); Li (-0.02, 4.49, 0.05); H (0.00, 5.99, 0.03); Li (-0.11, 7.58, 0.00); H (-0.01, 8.97, -0.00); Li (3.08, -0.05, 0.00); H (3.13, 1.49, 0.00); Li (3.14, 2.97, 0.03); H (3.10, 4.50, -0.04); Li (3.19, 5.93, -0.01); H (3.15, 7.61, 0.02); Li (3.15, 8.99, -0.07); H (1.64, 1.71, 0.00); Li (1.61, 4.62, 0.03); H (1.55, 7.58, 0.02)

Relaxed: H8Li8
Energy released: 1088 kJ/mol, ±2%

Heated to 2200 K, 1.5 ps at each temperature: H5Li5, H2Li2 and HLi